## Bonds broken and formed, computed (isolated molecules, 298.15 K, bond dissociation enthalpies in kcal/mol, from a machine-learned potential, ±0.6 kcal/mol)

CC(=O)C1C=CCCC1c1ccco1 + O (water) -> CC(=O)O (acetic acid) + C1=CCC(c2ccco2)CC1; broken C-C in CC(=O)C1C=CCCC1c1ccco1 67.3, O-H in O (water) 118.6; formed C-O in CC(=O)O (acetic acid) 109.3, C-H in C1=CCC(c2ccco2)CC1 84.3; ΔH 185.9 - 193.6 = -7.7 kcal/mol